Bond dissociation enthalpy by substituent, calculated (gas phase, 298.15 K, machine-learned potential, ±0.02 eV)

substituent: molecule, product, bond dissociation enthalpy (eV)
benzyl: CC(=O)CCCCc1ccccc1, [CH2]CC(C)=O + [CH2]Cc1ccccc1, 3.910
carbamoyl: CC(=O)CCCC(N)=O, [CH2]CC(C)=O + [CH2]C(N)=O, 3.813
hydroxymethyl: CC(=O)CCCCO, [CH2]CC(C)=O + [CH2]CO, 3.971
amino: CC(=O)CCCN, [CH2]CC(C)=O + [CH2]N, 3.619
cyano: CC(=O)CCCC#N, [CH2]CC(C)=O + [CH2]C#N, 3.670
isopropyl: CC(=O)CCCC(C)C, [CH2]CC(C)=O + [CH2]C(C)C, 3.854
vinyl: C=CCCCC(C)=O, [CH2]C=C + [CH2]CC(C)=O, 3.260
fluoro: CC(=O)CCCF, [CH2]CC(C)=O + [CH2]F, 4.022
formyl: CC(=O)CCCC=O, [CH2]CC(C)=O + [CH2]C=O, 3.629
carboxy: CC(=O)CCCC(=O)O, [CH2]CC(C)=O + [CH2]C(=O)O, 3.772
dimethylamino: CC(=O)CCCN(C)C, [CH2]CC(C)=O + [CH2]N(C)C, 3.583
acetoxy: CC(=O)CCCOC(C)=O, [CH2]CC(C)=O + [CH2]OC(C)=O, 3.948
ethynyl: C#CCCCC(C)=O, C#C[CH2] + [CH2]CC(C)=O, 3.447
methylthio: CSCCCC(C)=O, [CH2]SC + [CH2]CC(C)=O, 3.612
trifluoromethyl: CC(=O)CCCC(F)(F)F, [CH2]CC(C)=O + [CH2]C(F)(F)F, 4.040
acetamido: CC(=O)CCCNC(C)=O, [CH2]CC(C)=O + [CH2]NC(C)=O, 3.717
phenyl: CC(=O)CCCc1ccccc1, [CH2]CC(C)=O + [CH2]c1ccccc1, 3.392
hydroxy: CC(=O)CCCO, [CH2]CC(C)=O + [CH2]O, 3.814
mercapto: CC(=O)CCCS, [CH2]CC(C)=O + [CH2]S, 3.648
tert-butyl: CC(=O)CCCC(C)(C)C, [CH2]CC(C)=O + [CH2]C(C)(C)C, 3.857